Calculated enthalpies of homolysis (isolated molecules, 298.15 K, ±0.5 kcal/mol)

**C=C(O)CCN**

bond	radicals formed	enthalpy of homolysis (kcal/mol)
C-H	[CH]=C(O)CCN + hydrogen atom ([H])	115.0
C-O	C=[C]CCN + hydroxyl radical ([OH])	112.1
C-C	C=[C]O + [CH2]CN	105.3
N-H	C=C(O)CC[NH] + hydrogen atom ([H])	100.6
C-H	C=C(O)C[CH]N + hydrogen atom ([H])	94.9
C-N	[CH2]CC(=C)O + amino radical ([NH2])	89.2
C-H	C=C(O)[CH]CN + hydrogen atom ([H])	86.8
O-H	C=C([O])CCN + hydrogen atom ([H])	86.4
C-C	[CH2]C(=C)O + [CH2]N	73.4

**C=Cc1cnc(OC)nc1**

bond	radicals formed	enthalpy of homolysis (kcal/mol)
C-C	vinyl radical ([CH]=C) + COc1nc[c]cn1	118.7
C-H	[CH]=Cc1cnc(OC)nc1 + hydrogen atom ([H])	111.0
C-O	C=Cc1cn[c]nc1 + methoxy radical (C[O])	107.9
C-H	C=Cc1[c]nc(OC)nc1 + hydrogen atom ([H])	105.4
C-H	C=[C]c1cnc(OC)nc1 + hydrogen atom ([H])	104.3
C-H	[CH2]Oc1ncc(C=C)cn1 + hydrogen atom ([H])	98.7
C-O	C=Cc1cnc([O])nc1 + methyl radical ([CH3])	74.6

**O=C1CC(C(F)(F)F)CCN1C(F)(F)F**

bond	radicals formed	enthalpy of homolysis (kcal/mol)
C-F	O=C1CC([C](F)F)CCN1C(F)(F)F + fluorine atom ([F])	127.6
C-F	O=C1CC(C(F)(F)F)CCN1[C](F)F + fluorine atom ([F])	124.3
C-H	O=C1CC(C(F)(F)F)[CH]CN1C(F)(F)F + hydrogen atom ([H])	100.6
C-H	O=C1C[C](C(F)(F)F)CCN1C(F)(F)F + hydrogen atom ([H])	99.4
C-C	O=C1C[CH]CCN1C(F)(F)F + F[C](F)F	99.0
C-N	O=C1CC(C(F)(F)F)CC[N]1 + F[C](F)F	98.9
C-H	O=C1[CH]C(C(F)(F)F)CCN1C(F)(F)F + hydrogen atom ([H])	94.8
C-H	O=C1CC(C(F)(F)F)C[CH]N1C(F)(F)F + hydrogen atom ([H])	94.0

**COc1ccc(N)s1**

bond	radicals formed	enthalpy of homolysis (kcal/mol)
C-H	COc1[c]cc(N)s1 + hydrogen atom ([H])	115.9
C-H	COc1c[c]c(N)s1 + hydrogen atom ([H])	115.3
C-N	COc1cc[c]s1 + amino radical ([NH2])	104.0
C-O	methoxy radical (C[O]) + Nc1cc[c]s1	101.4
C-H	[CH2]Oc1ccc(N)s1 + hydrogen atom ([H])	97.8
N-H	COc1ccc([NH])s1 + hydrogen atom ([H])	77.3
C-O	methyl radical ([CH3]) + Nc1ccc([O])s1	41.5